Computed positions (bohr), a relaxed molecule. Atoms in the order of the SMILES, hydrogens last

# O=CCC(=O)CC1CC1

Angles: O1–C2–C3 124°, C2–C3–C4 109°, C3–C4–O5 120°, C3–C4–C6 117°, O5–C4–C6 123°, C4–C6–C7 110°, C6–C7–C8 119°, C6–C7–C9 118°, C8–C7–C9 60°, C7–C8–C9 60°, C7–C9–C8 60°

atom x y z
O1 0.686 4.555 2.990
C2 1.819 2.594 3.226
C3 0.579 0.120 3.939
C4 1.226 -1.848 1.943
O5 3.315 -2.778 1.888
C6 -0.768 -2.399 -0.016
C7 -1.439 -0.001 -1.419
C8 -2.048 -0.137 -4.184
C9 0.412 1.007 -3.325
H10 3.875 2.482 2.910
H11 1.416 -0.514 5.712
H12 -1.443 0.416 4.155
H13 -0.010 -3.811 -1.308
H14 -2.441 -3.177 0.909
H15 -2.458 1.402 -0.337
H16 -1.980 -1.974 -5.069
H17 -3.483 1.117 -4.908
H18 2.114 -0.078 -3.635
H19 0.632 3.027 -3.468